Bond dissociation enthalpies (calculated, gas phase, 298.15 K, ±2 kJ/mol):

CC(C)(CC(F)(F)F)C(=O)O

bond	radicals formed	bond dissociation enthalpy (kJ/mol)
C-F	CC(C)(C[C](F)F)C(=O)O + [F]	529.5
O-H	CC(C)(CC(F)(F)F)C([O])=O + [H]	458.8
C-O	CC(C)([C]=O)CC(F)(F)F + [OH]	455.4
C-H	[CH2]C(C)(CC(F)(F)F)C(=O)O + [H]	429.5
C-H	CC(C)([CH]C(F)(F)F)C(=O)O + [H]	427.8
C-C	[CH2]C(C)(C)C(=O)O + F[C](F)F	417.5
C-C	C[C](C)CC(F)(F)F + O=[C]O	364.1
C-C	C[C](C)C(=O)O + [CH2]C(F)(F)F	336.4
C-C	[CH3] + C[C](CC(F)(F)F)C(=O)O	333.6

CC(C)(CC(F)(F)F)C(F)(F)F

bond	radicals formed	bond dissociation enthalpy (kJ/mol)
C-F	CC(C)(CC(F)(F)F)[C](F)F + [F]	533.1
C-F	CC(C)(C[C](F)F)C(F)(F)F + [F]	526.7
C-H	[CH2]C(C)(CC(F)(F)F)C(F)(F)F + [H]	430.8
C-H	CC(C)([CH]C(F)(F)F)C(F)(F)F + [H]	425.6
C-C	[CH2]C(C)(C)C(F)(F)F + F[C](F)F	411.9
C-C	C[C](C)CC(F)(F)F + F[C](F)F	396.2
C-C	C[C](C)C(F)(F)F + [CH2]C(F)(F)F	368.1
C-C	[CH3] + C[C](CC(F)(F)F)C(F)(F)F	367.6

CC(C)(CC(F)(F)F)S(C)(=O)=O

bond	radicals formed	bond dissociation enthalpy (kJ/mol)
C-F	CC(C)(C[C](F)F)S(C)(=O)=O + [F]	527.6
C-H	[CH2]S(=O)(=O)C(C)(C)CC(F)(F)F + [H]	435.3
C-H	[CH2]C(C)(CC(F)(F)F)S(C)(=O)=O + [H]	420.4
C-H	CC(C)([CH]C(F)(F)F)S(C)(=O)=O + [H]	416.4
C-C	[CH2]C(C)(C)S(C)(=O)=O + F[C](F)F	403.0
C-C	C[C](C)S(C)(=O)=O + [CH2]C(F)(F)F	360.7
C-C	[CH3] + C[C](CC(F)(F)F)S(C)(=O)=O	356.0
C-S	CC(C)(CC(F)(F)F)[S](=O)=O + [CH3]	292.3
C-S	C[C](C)CC(F)(F)F + C[S](=O)=O	276.3

CC(C)(CC(F)(F)F)c1ccccc1

bond	radicals formed	bond dissociation enthalpy (kJ/mol)
C-F	CC(C)(C[C](F)F)c1ccccc1 + [F]	528.2
C-H	CC(C)(CC(F)(F)F)c1cc[c]cc1 + [H]	473.2
C-H	CC(C)(CC(F)(F)F)c1c[c]ccc1 + [H]	470.7
C-H	CC(C)(CC(F)(F)F)c1[c]cccc1 + [H]	466.2
C-H	[CH2]C(C)(CC(F)(F)F)c1ccccc1 + [H]	429.4
C-H	CC(C)([CH]C(F)(F)F)c1ccccc1 + [H]	421.4
C-C	[CH2]C(C)(C)c1ccccc1 + F[C](F)F	415.3
C-C	C[C](C)CC(F)(F)F + [c]1ccccc1	399.4
C-C	C[C](C)c1ccccc1 + [CH2]C(F)(F)F	319.3
C-C	[CH3] + C[C](CC(F)(F)F)c1ccccc1	309.8

CC(C)(CC(N)=O)C(N)=O

bond	radicals formed	bond dissociation enthalpy (kJ/mol)
N-H	CC(C)(CC([NH])=O)C(N)=O + [H]	476.8
N-H	CC(C)(CC(N)=O)C([NH])=O + [H]	469.5
C-H	[CH2]C(C)(CC(N)=O)C(N)=O + [H]	423.3
C-N	CC(C)(C[C]=O)C(N)=O + [NH2]	421.4
C-N	CC(C)([C]=O)CC(N)=O + [NH2]	417.5
C-H	CC(C)([CH]C(N)=O)C(N)=O + [H]	396.3
C-C	[CH2]C(C)(C)C(N)=O + N[C]=O	374.2
C-C	C[C](C)CC(N)=O + N[C]=O	361.4
C-C	C[C](C)C(N)=O + [CH2]C(N)=O	334.8
C-C	[CH3] + C[C](CC(N)=O)C(N)=O	333.5

CC(C)(CC(N)=O)S(C)(=O)=O

bond	radicals formed	bond dissociation enthalpy (kJ/mol)
N-H	CC(C)(CC([NH])=O)S(C)(=O)=O + [H]	475.4
C-H	[CH2]S(=O)(=O)C(C)(C)CC(N)=O + [H]	436.2
C-H	[CH2]C(C)(CC(N)=O)S(C)(=O)=O + [H]	428.3
C-N	CC(C)(C[C]=O)S(C)(=O)=O + [NH2]	420.0
C-H	CC(C)([CH]C(N)=O)S(C)(=O)=O + [H]	401.0
C-C	[CH2]C(C)(C)S(C)(=O)=O + N[C]=O	365.1
C-C	[CH3] + C[C](CC(N)=O)S(C)(=O)=O	358.8
C-C	C[C](C)S(C)(=O)=O + [CH2]C(N)=O	354.6
C-S	C[C](C)CC(N)=O + C[S](=O)=O	298.4
C-S	CC(C)(CC(N)=O)[S](=O)=O + [CH3]	294.7

CC(C)(CC(N)=O)[N+](=O)[O-]

bond	radicals formed	bond dissociation enthalpy (kJ/mol)
N-H	CC(C)(CC([NH])=O)[N+](=O)[O-] + [H]	474.9
C-H	[CH2]C(C)(CC(N)=O)[N+](=O)[O-] + [H]	431.1
C-N	CC(C)(C[C]=O)[N+](=O)[O-] + [NH2]	422.0
C-H	CC(C)([CH]C(N)=O)[N+](=O)[O-] + [H]	407.7
C-C	[CH2]C(C)(C)[N+](=O)[O-] + N[C]=O	371.5
C-C	[CH3] + C[C](CC(N)=O)[N+](=O)[O-]	347.7
C-C	C[C](C)[N+](=O)[O-] + [CH2]C(N)=O	338.1
C-N	C[C](C)CC(N)=O + O=[N+][O-]	261.0

CC(C)(CC(N)=O)c1ccccc1

bond	radicals formed	bond dissociation enthalpy (kJ/mol)
C-H	CC(C)(CC(N)=O)c1cc[c]cc1 + [H]	473.3
C-H	CC(C)(CC(N)=O)c1c[c]ccc1 + [H]	470.6
N-H	CC(C)(CC([NH])=O)c1ccccc1 + [H]	470.2
C-H	CC(C)(CC(N)=O)c1[c]cccc1 + [H]	465.3
C-H	[CH2]C(C)(CC(N)=O)c1ccccc1 + [H]	428.0
C-N	CC(C)(C[C]=O)c1ccccc1 + [NH2]	417.5
C-C	C[C](C)CC(N)=O + [c]1ccccc1	414.0
C-H	CC(C)([CH]C(N)=O)c1ccccc1 + [H]	403.6
C-C	[CH2]C(C)(C)c1ccccc1 + N[C]=O	369.9
C-C	[CH3] + C[C](CC(N)=O)c1ccccc1	316.3
C-C	C[C](C)c1ccccc1 + [CH2]C(N)=O	305.6